Computed geometry and vibrations (isolated molecules, Å, at the energy minimum)

COC(=O)[C@]12CCN[C@H]1CC[C@@H]2/C=C/[C@H]1CCCN1, C15H24N2O2

Harmonic vibrations (cm^-1): 25, 31, 37, 56, 61, 91, 104, 122, 143, 158, 186, 213, 220, 233, 260, 303, 325, 340, 349, 418, 451, 468, 499, 541, 564, 591, 628, 662, 674, 748, 763, 785, 796, 833, 844, 861, 872, 877, 885, 916, 923, 941, 959, 970, 980, 992, 1008, 1013, 1023, 1032, 1035, 1059, 1077, 1093, 1105, 1129, 1132, 1143, 1155, 1166, 1185, 1189, 1210, 1216, 1217, 1230, 1234, 1243, 1247, 1283, 1285, 1294, 1301, 1316, 1318, 1323, 1329, 1336, 1342, 1352, 1356, 1369, 1377, 1387, 1397, 1466, 1469, 1477, 1493, 1494, 1495, 1498, 1505, 1505, 1508, 1514, 1522, 1719, 1778, 2994, 3015, 3039, 3045, 3049, 3052, 3058, 3059, 3062, 3068, 3092, 3095, 3106, 3107, 3109, 3116, 3119, 3124, 3131, 3143, 3149, 3176, 3460, 3511
Zero-point energy: 239.5 kcal/mol
Entropy at 298.15 K (vibrations below 60 cm^-1 counted as 60): 581.8 J/(mol K)
Rotational constants (GHz): 0.649, 0.223, 0.205

43
COC(=O)[C@]12CCN[C@H]1CC[C@@H]2/C=C/[C@H]1CCCN1 C15H24N2O2
H 0.966 1.900 2.046
H 0.544 0.500 -2.392
C -3.367 -1.702 -0.963
H 2.585 3.585 1.221
C 1.936 3.079 0.509
O 2.109 -0.306 1.507
H -0.072 3.171 1.394
H -2.187 0.803 -1.004
N -2.310 -1.855 1.169
H 2.492 -1.223 3.259
H -0.530 -0.129 1.383
C 0.702 2.447 1.141
H 4.009 1.754 -1.718
H 3.088 -2.111 1.827
H 2.185 -0.137 -2.308
H -2.528 -1.860 -1.643
C -0.772 0.454 0.500
C 1.557 0.841 -0.486
C 1.546 0.694 -2.008
H 2.556 1.983 -3.485
H -2.753 -3.899 1.410
C -2.876 -0.876 0.239
H -3.751 -0.436 0.733
C 1.832 -0.474 0.199
C 2.273 -1.524 2.241
O 1.789 -1.562 -0.320
H 3.459 1.536 0.419
C 2.151 2.019 -2.477
C -1.918 0.207 -0.135
C 0.235 1.466 0.064
H 1.357 -2.110 2.204
H -0.190 2.046 -0.762
C 2.661 1.929 -0.207
H -3.419 -3.883 -0.886
H 1.638 3.814 -0.241
H -4.160 -1.203 -1.520
H -4.901 -3.130 -0.323
C -3.250 -2.979 1.108
H -1.423 -2.157 0.776
H -4.054 -2.789 1.819
H 1.403 2.815 -2.448
C -3.816 -3.034 -0.334
N 3.206 2.334 -1.507

COC(=O)[C@]12CCN[C@@H]1CC[C@H]2/C=C/[C@H]1CCCN1, C15H24N2O2

Harmonic vibrations (cm^-1): 21, 27, 39, 50, 64, 87, 94, 109, 133, 152, 166, 197, 230, 233, 260, 269, 277, 317, 370, 413, 442, 457, 503, 552, 563, 596, 612, 645, 693, 745, 779, 790, 807, 815, 827, 843, 886, 886, 897, 908, 920, 934, 945, 954, 981, 996, 1003, 1007, 1012, 1039, 1051, 1060, 1096, 1106, 1113, 1136, 1156, 1170, 1177, 1185, 1186, 1193, 1210, 1217, 1226, 1237, 1237, 1252, 1257, 1265, 1281, 1290, 1297, 1309, 1318, 1322, 1324, 1328, 1334, 1352, 1358, 1376, 1379, 1408, 1415, 1442, 1477, 1491, 1491, 1496, 1496, 1500, 1508, 1510, 1517, 1520, 1528, 1719, 1766, 2936, 2962, 2986, 3057, 3058, 3063, 3064, 3068, 3076, 3079, 3093, 3097, 3102, 3105, 3108, 3121, 3123, 3129, 3131, 3138, 3146, 3178, 3529, 3532
Zero-point energy: 239.5 kcal/mol
Entropy at 298.15 K (vibrations below 60 cm^-1 counted as 60): 589.2 J/(mol K)
Rotational constants (GHz): 0.680, 0.178, 0.171

43
COC(=O)[C@]12CCN[C@@H]1CC[C@H]2/C=C/[C@H]1CCCN1 C15H24N2O2
H -2.494 -2.352 2.693
C 1.183 -0.804 2.246
H 2.095 -1.196 1.798
C -0.790 -2.004 1.707
C -2.372 2.292 3.337
H -0.150 -1.709 3.743
H -2.812 0.141 0.219
H -1.872 2.152 4.291
H 1.610 1.067 -5.611
C 1.859 1.537 -4.662
C 3.218 1.064 -4.137
O -1.723 1.525 2.317
H -2.301 3.324 3.013
C -2.125 -0.701 0.287
C -1.710 0.200 2.538
N 3.037 1.126 -2.689
C -2.843 -2.033 0.709
H -3.871 -1.862 1.023
H 1.773 -0.586 -2.647
C -1.059 -0.537 1.376
H 0.972 -1.274 -0.557
O -2.207 -0.293 3.523
C 1.248 0.728 -1.066
H 3.773 0.645 -2.189
H 1.488 -0.143 3.056
H -2.867 -2.718 -0.138
H 0.828 -2.893 2.874
H 3.415 0.041 -4.485
H -1.640 -0.814 -0.683
H 0.078 0.494 -3.870
H -0.321 -2.414 0.803
C 0.869 1.163 -3.537
H 1.190 1.768 -0.755
N -2.081 -2.656 1.821
H 4.044 1.699 -4.453
C 0.281 -1.958 2.776
C 0.887 -0.242 -0.225
H -3.412 1.990 3.434
H 0.399 2.055 -3.125
C 0.373 -0.001 1.160
H 0.424 1.068 1.355
H 1.870 2.614 -4.815
C 1.736 0.497 -2.456